Computed geometry (gas phase, Å, at the energy minimum)

32
C11H19NS
H -0.78 -1.04 2.15
H 1.21 1.84 2.82
C -1.74 -0.68 -2.07
H 0.55 -1.84 0.28
H -2.13 -0.14 1.46
C -1.04 -1.66 -1.14
N 0.56 1.64 2.08
H -0.71 -2.53 -1.71
C -2.24 0.55 -1.32
H 3.04 1.43 0.76
H 2.99 -0.88 -0.04
H -1.76 -2.02 -0.40
C 1.08 0.64 1.16
C 0.17 -1.07 -0.41
H 1.60 -1.61 -1.92
C -0.18 0.14 0.46
H 0.95 0.01 -2.11
S -0.90 1.50 -0.55
C 2.53 -0.12 -0.67
H -0.62 0.76 3.64
H -2.72 1.26 -2.00
C 1.31 -0.71 -1.38
C -0.72 1.09 2.60
C -1.07 -0.10 1.68
H 3.28 0.17 -1.41
H -1.49 1.86 2.56
H 1.47 -0.24 1.69
H -1.08 -0.37 -2.88
C 2.17 1.09 0.20
H -2.60 -1.18 -2.54
H -2.97 0.27 -0.57
H 1.81 1.92 -0.41

Structure: C1CS[C@]23CCN[C@@H]2CCC[C@@H]3C1

15
C3H5N3O4
O -2.54 -0.83 -0.36
C -0.63 0.11 0.52
O -1.85 1.91 0.87
H 0.78 0.48 -1.53
C 1.70 -0.78 -0.16
H 0.80 -0.80 1.75
O 2.67 -1.44 0.12
H 0.05 -1.90 0.60
N -1.58 -0.13 -0.60
N -0.78 1.13 1.26
C 0.45 -0.89 0.72
O -1.30 0.39 -1.67
H 2.44 0.07 -1.83
N 1.64 0.06 -1.22
H -1.85 2.62 1.52

Structure: NC(=O)C/C(=N/O)[N+](=O)[O-]

15
C3H5N3O4
H -2.95 1.48 0.07
O 0.53 1.66 -2.54
O 1.69 0.07 -1.62
H 1.05 -1.68 -0.60
C 0.42 0.36 0.83
C -0.13 0.85 -0.46
N -1.31 1.25 -0.72
N 0.47 -1.98 0.16
O -2.11 1.16 0.39
C 0.12 -1.11 1.14
H 0.38 -2.96 0.36
H -0.03 0.94 1.63
H 1.50 0.51 0.84
N 0.76 0.87 -1.65
O -0.39 -1.43 2.18

Structure: NC(=O)C/C(=N\O)[N+](=O)[O-]

27
C13H13N
H -0.50 2.87 -3.35
C 0.49 4.02 -0.32
N -0.13 -2.03 1.97
H 0.71 2.81 1.44
C -0.23 2.86 -2.30
C -0.55 -4.20 -0.15
H -0.79 1.24 2.35
H 0.80 4.93 0.18
C 0.16 4.04 -1.67
H 1.34 -3.85 0.81
C 0.05 1.64 -0.23
H -0.27 -5.18 -0.53
C 0.30 -2.01 0.70
H -0.61 0.76 -2.07
H -0.84 -0.92 3.54
C 0.37 -0.84 -0.04
C 0.68 -3.34 0.11
H 1.23 -3.18 -0.82
H 0.74 -0.87 -1.05
C -0.28 1.67 -1.58
C -0.50 -0.87 2.52
C -0.02 0.38 0.53
H -1.11 -4.35 0.78
C 0.44 2.83 0.40
C -0.46 0.34 1.85
H -1.22 -3.73 -0.87
H 0.20 4.97 -2.22

Structure: CCc1cc(-c2ccccc2)ccn1